Reaction enthalpies from bond strengths (calculated, isolated molecules, 298.15 K, bond dissociation enthalpies in kJ/mol, ±3 kJ/mol):

N#CCOC(=O)c1cccc(C(=O)O)c1 + ClCl -> Cl + N#CCOC(=O)c1cc(C(=O)O)ccc1Cl: ΔH -98.1 kJ/mol
  broken: H-C in N#CCOC(=O)c1cccc(C(=O)O)c1 478.1, Cl-Cl in ClCl 242.0
  formed: H-Cl in Cl 431.1, C-Cl in N#CCOC(=O)c1cc(C(=O)O)ccc1Cl 387.1